**Bonds broken and formed (computed, isolated molecules, 298.15 K, bond dissociation enthalpies in kJ/mol, ±2 kJ/mol)**

CN(CO)C(=O)CCN + CCl -> C + CN(C(=O)CCN)C(O)Cl; broken H-C in CN(CO)C(=O)CCN 388.1, C-Cl in CCl 349.7; formed H-C in C 438.0, C-Cl in CN(C(=O)CCN)C(O)Cl 335.5; ΔH 737.8 - 773.5 = -35.7 kJ/mol

CN(CO)C(=O)CN + Cl -> OCCl + CNC(=O)CN; broken C-N in CN(CO)C(=O)CN 385.8, Cl-H in Cl 431.1; formed C-Cl in OCCl 348.1, N-H in CNC(=O)CN 453.5; ΔH 816.9 - 801.6 = 15.3 kJ/mol

CN(CO)C(=O)CO + C -> COCC(=O)N(C)CO + [H][H]; broken O-H in CN(CO)C(=O)CO 451.6, C-H in C 438.0; formed O-C in COCC(=O)N(C)CO 349.6, H-H in [H][H] 435.4; ΔH 889.6 - 785.0 = 104.6 kJ/mol

CN(CO)C(=O)CS + F -> CN(CF)C(=O)CS + O; broken C-O in CN(CO)C(=O)CS 385.5, F-H in F 570.3; formed C-F in CN(CF)C(=O)CS 455.3, O-H in O 496.4; ΔH 955.8 - 951.7 = 4.1 kJ/mol